Calculated isomers (gas phase, 298.15 K, ±1.3 kJ/mol)

**C14H11ClFN5OS**

isomer: enthalpy above the lowest of these (kJ/mol)
Oc1[nH]c(Sc2cc(Cl)ccc2F)cc1C/N=C\n1cncn1: 11.4
Oc1[nH]c(Sc2cc(Cl)ccc2F)cc1C/N=C/n1cncn1: 0.0

**C17H27F**

CC(C)[C@]1(F)CCCC[C@@H]1C#CC1CCCCC1: 0.0
CC(C)[C@]1(F)CCCC[C@H]1C#CC1CCCCC1: 2.9

**C5H8ClFO**

O=C[C@H](CCl)CCF: 0.0
O[C@H](/C=C/CF)CCl: 37.4
FC/C=C/OCCCl: 72.8
O/C(=C\CCl)CCF: 15.8

**C15H31N5O**

CN[C@H](O)[C@H]1CCN[C@H](CN[C@H]2N[C@@H]3CCCC[C@@H]3N2)C1: 10.8
CN[C@H](O)[C@H]1CCN[C@H](CN[C@@H]2N[C@@H]3CCCC[C@@H]3N2)C1: 0.0
CN[C@H](O)[C@H]1CCN[C@H](CNC2N[C@@H]3CCCC[C@H]3N2)C1: 30.2